**Calculated vibrations (gas phase, harmonic)**

OCc1cc(Br)ccc1Br, C7H6Br2O

Frequencies (harmonic, cm-1): 70, 90, 134, 162, 216, 221, 259, 336, 358, 393, 445, 482, 536, 630, 695, 740, 828, 870, 905, 967, 975, 1044, 1075, 1109, 1149, 1202, 1227, 1294, 1304, 1381, 1412, 1434, 1495, 1509, 1604, 1628, 3036, 3118, 3198, 3206, 3220, 3815
Zero-point energy: 3.085 eV
Entropy at 298.15 K (vibrations below 60 cm^-1 counted as 60): 424.5 J/(mol K)
Rotational constants (GHz): 1.654, 0.270, 0.235

O=C(O)c1ccccc1NCc1cccc2c1CCCC2, C18H19NO2

Frequencies (harmonic, cm-1): 22, 25, 39, 73, 98, 100, 132, 148, 191, 200, 240, 269, 290, 308, 312, 385, 397, 429, 435, 448, 479, 502, 511, 538, 551, 563, 584, 589, 606, 625, 649, 709, 720, 725, 757, 764, 786, 803, 812, 837, 841, 864, 875, 897, 917, 930, 975, 988, 991, 995, 1014, 1027, 1071, 1080, 1089, 1107, 1108, 1136, 1160, 1169, 1182, 1186, 1195, 1207, 1209, 1242, 1262, 1270, 1282, 1305, 1313, 1322, 1343, 1361, 1370, 1376, 1381, 1390, 1400, 1406, 1475, 1478, 1482, 1486, 1493, 1497, 1505, 1508, 1508, 1565, 1634, 1635, 1646, 1657, 1751, 3002, 3011, 3016, 3024, 3030, 3064, 3069, 3072, 3084, 3086, 3166, 3184, 3189, 3204, 3206, 3211, 3225, 3572, 3782
Zero-point energy: 9.138 eV
Entropy at 298.15 K (vibrations below 60 cm^-1 counted as 60): 561.7 J/(mol K)
Rotational constants (GHz): 0.695, 0.145, 0.141

COc1cccc(OCCl)c1, C8H9ClO2

Frequencies (harmonic, cm-1): 38, 88, 109, 184, 195, 224, 284, 310, 342, 452, 466, 496, 544, 596, 628, 698, 710, 733, 779, 854, 876, 936, 983, 1012, 1021, 1082, 1108, 1120, 1182, 1183, 1197, 1231, 1286, 1300, 1323, 1361, 1384, 1472, 1498, 1506, 1507, 1518, 1533, 1643, 1662, 3023, 3090, 3092, 3160, 3186, 3194, 3217, 3229, 3230
Zero-point energy: 4.282 eV
Entropy at 298.15 K (vibrations below 60 cm^-1 counted as 60): 419.6 J/(mol K)
Rotational constants (GHz): 2.231, 0.469, 0.406

C#C[C@@H]1CC[C@@H]1NC(C)=O, C8H11NO

Frequencies (harmonic, cm-1): 21, 42, 79, 94, 146, 182, 243, 329, 363, 427, 488, 495, 585, 606, 636, 641, 651, 707, 794, 833, 912, 936, 954, 984, 1016, 1037, 1059, 1099, 1116, 1191, 1208, 1239, 1261, 1268, 1269, 1293, 1353, 1373, 1408, 1480, 1487, 1496, 1505, 1557, 1751, 2163, 3058, 3072, 3083, 3096, 3124, 3139, 3142, 3150, 3153, 3460, 3625
Zero-point energy: 4.766 eV
Entropy at 298.15 K (vibrations below 60 cm^-1 counted as 60): 428.0 J/(mol K)
Rotational constants (GHz): 2.157, 0.885, 0.703

C#C[C@@H]1CC[C@H]1NC(C)=O, C8H11NO

Frequencies (harmonic, cm-1): 48, 67, 81, 120, 146, 178, 243, 337, 352, 431, 445, 503, 521, 577, 632, 637, 647, 721, 796, 814, 912, 942, 951, 1001, 1011, 1059, 1072, 1107, 1120, 1175, 1219, 1244, 1254, 1268, 1276, 1295, 1359, 1404, 1424, 1478, 1488, 1496, 1510, 1557, 1746, 2167, 3055, 3080, 3086, 3090, 3112, 3132, 3146, 3162, 3162, 3465, 3659
Zero-point energy: 4.772 eV
Entropy at 298.15 K (vibrations below 60 cm^-1 counted as 60): 426.2 J/(mol K)
Rotational constants (GHz): 2.119, 0.888, 0.734

CN([C@@H]1CCCc2cncnc21)[C@@H]1NCC[C@@H]2CCCN[C@@H]21, C17H27N5

Frequencies (harmonic, cm-1): 31, 38, 47, 102, 111, 124, 151, 168, 182, 193, 214, 227, 269, 311, 313, 331, 344, 365, 374, 376, 393, 421, 449, 469, 484, 497, 514, 519, 550, 592, 617, 646, 659, 718, 736, 809, 818, 826, 836, 852, 867, 872, 892, 896, 909, 918, 930, 948, 959, 978, 993, 1002, 1004, 1031, 1041, 1070, 1077, 1083, 1090, 1098, 1119, 1122, 1142, 1149, 1151, 1159, 1173, 1182, 1190, 1203, 1208, 1210, 1225, 1230, 1259, 1264, 1272, 1278, 1291, 1302, 1309, 1324, 1339, 1350, 1354, 1362, 1370, 1371, 1373, 1378, 1381, 1385, 1388, 1393, 1403, 1412, 1429, 1434, 1462, 1474, 1476, 1483, 1487, 1488, 1492, 1494, 1496, 1501, 1505, 1508, 1511, 1519, 1602, 1626, 2925, 2932, 2965, 2996, 3006, 3021, 3022, 3024, 3027, 3027, 3033, 3043, 3059, 3066, 3077, 3077, 3080, 3085, 3088, 3089, 3093, 3121, 3122, 3152, 3182, 3470, 3512
Zero-point energy: 11.942 eV
Entropy at 298.15 K (vibrations below 60 cm^-1 counted as 60): 572.6 J/(mol K)
Rotational constants (GHz): 0.552, 0.192, 0.179